Reaction thermochemistry, computed (isolated molecules, 298.15 K, ±1.2 kcal/mol)

| reaction | type | reaction enthalpy (kcal/mol) |
| --- | --- | --- |
| ONC1CCN(C(F)F)c2c(F)cccc2C(C(F)F)S1 + nitric acid, O[N+](=O)[O-] -> O=[N+]([O-])c1ccc(F)c2c1C(C(F)F)SC(NO)CCN2C(F)F + water, O | nitration of the aromatic ring with nitric acid | -21.0 |
| ONC1CCN(C(F)F)c2c(F)cccc2C(C(F)F)S1 + nitric acid, O[N+](=O)[O-] -> O=[N+]([O-])c1ccc2c(c1F)N(C(F)F)CCC(NO)SC2C(F)F + water, O | nitration of the aromatic ring with nitric acid | -21.3 |